Computed bond lengths and angles (isolated molecules, atoms numbered as in the SMILES, hydrogens last)

c1ccc(CCC[C@@H]2CC[C@H]3CC[C@H]3C2)cc1:

bond,length (Å)
C1:C2,1.392
C2:C3,1.389
C3:C4,1.397
C4-C5,1.506
C5-C6,1.532
C6-C7,1.526
C7-C8,1.527
C8-C9,1.527
C9-C10,1.524
C10-C11,1.527
C11-C12,1.547
C12-C13,1.547
C13-C14,1.547
C14-C15,1.518
C4:C16,1.394
C16:C17,1.392
C17:C1,1.389
C15-C8,1.528
C14-C11,1.551

angle,value (degrees)
C2-C1-C17,119.5
C1-C2-C3,120.1
C2-C3-C4,121.0
C3-C4-C5,120.1
C3-C4-C16,118.3
C5-C4-C16,121.5
C4-C5-C6,112.8
C5-C6-C7,114.0
C6-C7-C8,115.3
C7-C8-C9,110.8
C7-C8-C15,112.0
C9-C8-C15,109.6
C8-C9-C10,110.8
C9-C10-C11,112.1

c1ccc(CCC[C@@H]2CC[C@@H]3NCN[C@@H]4CNC[C@@]234)cc1:

bond,length (Å)
C1:C2,1.391
C2:C3,1.390
C3:C4,1.396
C4-C5,1.505
C5-C6,1.533
C6-C7,1.524
C7-C8,1.529
C8-C9,1.558
C9-C10,1.537
C10-C11,1.518
C11-N12,1.470
N12-C13,1.445
C13-N14,1.476
N14-C15,1.449
C15-C16,1.520
C16-N17,1.484
N17-C18,1.482
C18-C19,1.531
C4:C20,1.394
C20:C21,1.392
C21:C1,1.390
C19-C8,1.564
C19-C11,1.527
C19-C15,1.526

angle,value (degrees)
C2-C1-C21,119.5
C1-C2-C3,120.1
C2-C3-C4,121.0
C3-C4-C5,120.3
C3-C4-C20,118.4
C5-C4-C20,121.3
C4-C5-C6,112.2
C5-C6-C7,112.6
C6-C7-C8,111.6
C7-C8-C9,110.5
C7-C8-C19,119.4
C9-C8-C19,104.2
C8-C9-C10,107.0
C9-C10-C11,103.9